Deprotonation enthalpies, calculated (gas phase, 298.15 K, from a machine-learned potential, ±0.7 kcal/mol):

CN(C)c1cnnc([Si](C)(C)C)c1S(=O)(=O)Nc1ncon1

{"ion_formed": "CN(C)c1cnnc([Si](C)(C)C)c1S(=O)(=O)[N-]c1ncon1", "atom": "N", "deprotonation_enthalpy_kcal_per_mol": 316.6}

CN(C)c1cnnc2c1CCC(CC(=O)O)C2

{"ion_formed": "CN(C)c1cnnc2c1CCC(CC(=O)[O-])C2", "atom": "O", "deprotonation_enthalpy_kcal_per_mol": 339.9}
{"ion_formed": "CN(C)c1cnnc2c1CCC([CH-]C(=O)O)C2", "atom": "C", "deprotonation_enthalpy_kcal_per_mol": 361.7}

CN(C)c1cnncc1S(=O)(=O)Nc1ccnnc1

{"ion_formed": "CN(C)c1cnncc1S(=O)(=O)[N-]c1ccnnc1", "atom": "N", "deprotonation_enthalpy_kcal_per_mol": 314.7}